# Heats of reaction, calculated (isolated molecules, 298.15 K, ±0.9 kcal/mol)

{"reaction": "CC(=O)Nc1cccc(S(=O)(=O)NCBr)c1 + ClCl → CC(=O)Nc1ccc(Cl)c(S(=O)(=O)NCBr)c1 + Cl", "reaction_enthalpy_kcal_per_mol": -27.8}
{"reaction": "CC(=O)Nc1cccc(S(=O)(=O)NCBr)c1 + N → CC(=O)Nc1cccc(S(=O)(=O)NCN)c1 + Br", "reaction_enthalpy_kcal_per_mol": 2.7}
{"reaction": "CC(=O)Nc1cccc(S(=O)(=O)NCC(=O)O)c1 + O[N+](=O)[O-] → CC(=O)Nc1ccc([N+](=O)[O-])c(S(=O)(=O)NCC(=O)O)c1 + O", "reaction_enthalpy_kcal_per_mol": -24.6}
{"reaction": "CC(=O)Nc1cccc(S(=O)(=O)NCC(=O)O)c1 → CNS(=O)(=O)c1cccc(NC(C)=O)c1 + O=C=O", "reaction_enthalpy_kcal_per_mol": -6.0}
{"reaction": "CC(=O)Nc1cccc(S(=O)(=O)NCC2CC2)c1 + O[N+](=O)[O-] → CC(=O)Nc1cccc(S(=O)(=O)NCC2CC2)c1[N+](=O)[O-] + O", "reaction_enthalpy_kcal_per_mol": -24.8}
{"reaction": "CC(=O)Nc1cccc(S(=O)(=O)NCC2CC2)c1 + C → CC + O=CNc1cccc(S(=O)(=O)NCC2CC2)c1", "reaction_enthalpy_kcal_per_mol": 8.8}